Reaction energies, computed (isolated molecules, 298.15 K, ±0.6 kcal/mol)

reaction: type; heat of reaction (kcal/mol)
- Oc1cccnn1 + ClCl = Oc1ccc(Cl)nn1 + Cl: chlorination of the aromatic ring; -28.5
- Oc1cccnn1 + O[N+](=O)[O-] = O=[N+]([O-])c1ccnnc1O + O: nitration of the aromatic ring with nitric acid; -23.0
- CC(=O)Nc1ccnc(C2CC2)c1 + O[N+](=O)[O-] = CC(=O)Nc1cc(C2CC2)nc([N+](=O)[O-])c1 + O: nitration of the aromatic ring with nitric acid; -29.0
- CC(=O)Nc1ccnc(C2CC2)c1 + ClCl = CC(=O)Nc1cc(C2CC2)ncc1Cl + Cl: chlorination of the aromatic ring; -29.8
- CC#Cc1ccc(OC)cc1 + ClCl = CC#Cc1ccc(OC)cc1Cl + Cl: chlorination of the aromatic ring; -28.9
- CC#Cc1ccc(OC)cc1 + [H][H] = CC=Cc1ccc(OC)cc1: hydrogenation of the C#C bond to C=C; -38.7
- N#CCOC(=O)CF + O = N#CCO + O=C(O)CF: hydrolysis of the C(=O)-O bond; 1.5
- N#CCOC(=O)CF + C = C#N + CCOC(=O)CF: exchange of groups with methane; 1.3